**Computed tautomeric equilibria (isolated molecules, 298.15 K, machine-learned potential, ±0.4 kcal/mol)**

| tautomer A | tautomer B | ΔH (A to B) (kcal/mol) | ΔG (A to B) (kcal/mol) | B at equilibrium (%) |
| --- | --- | --- | --- | --- |
| CC(C)(C)CC(O)=CBr | CC(C)(C)CC(=O)CBr | -6.5 | -6.8 | >99 |
| CC(C)(C)C=C(O)CBr | CC(C)(C)CC(=O)CBr | -8.9 | -8.9 | >99 |